Computed bond dissociation enthalpy by substituent (isolated molecules, 298.15 K, ±0.5 kcal/mol)

| substituent | molecule | product | bond dissociation enthalpy (kcal/mol) |
| --- | --- | --- | --- |
| hydroxymethyl | OCc1ccc2c(Cc3ccccc3)c[nH]c2c1 | OCc1ccc2c(Cc3ccccc3)[c][nH]c2c1 + [H] | 119.1 |
| H | c1ccc(Cc2c[nH]c3ccccc23)cc1 | [c]1[nH]c2ccccc2c1Cc1ccccc1 + [H] | 119.2 |
| formyl | O=Cc1ccc2c(Cc3ccccc3)c[nH]c2c1 | O=Cc1ccc2c(Cc3ccccc3)[c][nH]c2c1 + [H] | 119.2 |
| methyl | Cc1ccc2c(Cc3ccccc3)c[nH]c2c1 | Cc1ccc2c(Cc3ccccc3)[c][nH]c2c1 + [H] | 119.2 |
| amino | Nc1ccc2c(Cc3ccccc3)c[nH]c2c1 | Nc1ccc2c(Cc3ccccc3)[c][nH]c2c1 + [H] | 119.2 |
| methylthio | CSc1ccc2c(Cc3ccccc3)c[nH]c2c1 | CSc1ccc2c(Cc3ccccc3)[c][nH]c2c1 + [H] | 119.3 |
| mercapto | Sc1ccc2c(Cc3ccccc3)c[nH]c2c1 | Sc1ccc2c(Cc3ccccc3)[c][nH]c2c1 + [H] | 119.3 |
| methoxy | COc1ccc2c(Cc3ccccc3)c[nH]c2c1 | COc1ccc2c(Cc3ccccc3)[c][nH]c2c1 + [H] | 119.4 |
| chloro | Clc1ccc2c(Cc3ccccc3)c[nH]c2c1 | Clc1ccc2c(Cc3ccccc3)[c][nH]c2c1 + [H] | 119.4 |
| bromo | Brc1ccc2c(Cc3ccccc3)c[nH]c2c1 | Brc1ccc2c(Cc3ccccc3)[c][nH]c2c1 + [H] | 119.4 |
| fluoro | Fc1ccc2c(Cc3ccccc3)c[nH]c2c1 | Fc1ccc2c(Cc3ccccc3)[c][nH]c2c1 + [H] | 119.4 |
| cyano | N#Cc1ccc2c(Cc3ccccc3)c[nH]c2c1 | N#Cc1ccc2c(Cc3ccccc3)[c][nH]c2c1 + [H] | 119.5 |

| substituent | molecule | product | bond dissociation enthalpy (kcal/mol) |
| --- | --- | --- | --- |
| cyano | N#CCOC(=O)CO | N#C[CH]OC(=O)CO + [H] | 91.1 |
| carboxy | O=C(O)COC(=O)CO | O=C(O)[CH]OC(=O)CO + [H] | 93.9 |
| methoxycarbonyl | COC(=O)COC(=O)CO | COC(=O)[CH]OC(=O)CO + [H] | 94.2 |
| methylthio | CSCOC(=O)CO | CS[CH]OC(=O)CO + [H] | 94.9 |
| dimethylamino | CN(C)COC(=O)CO | CN(C)[CH]OC(=O)CO + [H] | 96.3 |
| amino | NCOC(=O)CO | N[CH]OC(=O)CO + [H] | 96.9 |
| mercapto | O=C(CO)OCS | O=C(CO)O[CH]S + [H] | 97.2 |
| methyl | CCOC(=O)CO | C[CH]OC(=O)CO + [H] | 98.3 |
| hydroxy | O=C(CO)OCO | O=C(CO)O[CH]O + [H] | 98.5 |
| aminomethyl | NCCOC(=O)CO | NC[CH]OC(=O)CO + [H] | 98.9 |
| chloro | O=C(CO)OCCl | O=C(CO)O[CH]Cl + [H] | 98.9 |
| methylsulfonyl | CS(=O)(=O)COC(=O)CO | CS(=O)(=O)[CH]OC(=O)CO + [H] | 99.6 |